Bond lengths and angles of O[C@@H](n1cnc(OC(F)(F)F)c1)[C@]12CCCC[C@H]1NCNC2, calculated (isolated molecules, atoms numbered as in the SMILES, hydrogens last)

bond: length (Å)
O1-C2: 1.396
C2-N3: 1.453
N3:C4: 1.356
C4:N5: 1.317
N5:C6: 1.355
C6-O7: 1.375
O7-C8: 1.354
C8-F9: 1.325
C8-F10: 1.326
C8-F11: 1.329
C6:C12: 1.364
C2-C13: 1.555
C13-C14: 1.537
C14-C15: 1.524
C15-C16: 1.521
C16-C17: 1.522
C17-C18: 1.530
C18-N19: 1.476
N19-C20: 1.474
C20-N21: 1.440
N21-C22: 1.460
C12:N3: 1.378
C18-C13: 1.548
C22-C13: 1.539

angle: value (degrees)
O1-C2-N3: 106.6
O1-C2-C13: 114.6
N3-C2-C13: 113.0
C2-N3-C4: 126.3
C2-N3-C12: 126.8
C4-N3-C12: 106.9
N3-C4-N5: 112.6
C4-N5-C6: 103.8
N5-C6-O7: 123.1
N5-C6-C12: 112.7
O7-C6-C12: 124.1
C6-O7-C8: 117.3
O7-C8-F9: 107.0
O7-C8-F10: 112.8